## Calculated conformers of CCC[P@](C)[C@@H]1CCCc2ccc(CC(=O)OC)c(C)c21 (gas phase, atoms numbered as in the SMILES, hydrogens last, from a machine-learned potential, ±0.4 kJ/mol)

conformer	shape	energy above the lowest (kJ/mol)
1	C1-C2-C3-P4 -178°; C2-C3-P4-C5 -73°; C3-P4-C6-C7 -75°; C12-C13-C14-C15 -122°; C13-C14-C15-O16 -149°	0.0
2	C1-C2-C3-P4 -177°; C2-C3-P4-C5 -70°; C3-P4-C6-C7 -71°; C12-C13-C14-C15 116°; C13-C14-C15-O16 143°	1.0
3	C1-C2-C3-P4 69°; C2-C3-P4-C5 -162°; C3-P4-C6-C7 -66°; C12-C13-C14-C15 -93°; C13-C14-C15-O16 -94°	2.3
4	C1-C2-C3-P4 62°; C2-C3-P4-C5 -96°; C3-P4-C6-C7 -81°; C12-C13-C14-C15 -103°; C13-C14-C15-O16 -103°	3.9
5	C1-C2-C3-P4 64°; C2-C3-P4-C5 -105°; C3-P4-C6-C7 75°; C12-C13-C14-C15 102°; C13-C14-C15-O16 -2°	4.7